Tautomers (calculated, gas phase, 298.15 K, ±1.5 to 3 kJ/mol)

{"tautomer_a": "CC(=O)ON=CC=O", "tautomer_b": "C=C(O)ON=CC=O", "delta_h_a_to_b_kj_per_mol": 92.9, "delta_g_a_to_b_kj_per_mol": 97.3, "b_at_equilibrium": "<1"}
{"tautomer_a": "CC(C)C1CCN(C(N)=O)C1", "tautomer_b": "CC(C)C1CCN(C(=N)O)C1", "delta_h_a_to_b_kj_per_mol": 62.0, "delta_g_a_to_b_kj_per_mol": 61.4, "b_at_equilibrium": "<1"}
{"tautomer_a": "C#Cc1ccc2nc(C=O)[nH]c2c1", "tautomer_b": "C#Cc1ccc2c(c1)=NC(C=O)N=2", "delta_h_a_to_b_kj_per_mol": 151.6, "delta_g_a_to_b_kj_per_mol": 149.1, "b_at_equilibrium": "<1"}
{"tautomer_a": "C#Cc1ccc2nc(C=O)[nH]c2c1", "tautomer_b": "C#Cc1ccc2[nH]c(C=O)nc2c1", "delta_h_a_to_b_kj_per_mol": 0.6, "delta_g_a_to_b_kj_per_mol": 0.6, "b_at_equilibrium": 44}
{"tautomer_a": "C#Cc1ccc2nc(C=O)[nH]c2c1", "tautomer_b": "C#Cc1ccc2c(c1)=NC(=CO)N=2", "delta_h_a_to_b_kj_per_mol": 99.7, "delta_g_a_to_b_kj_per_mol": 100.5, "b_at_equilibrium": "<1"}
{"tautomer_a": "CC(=O)Nc1cc(C)cc(Cc2ccccc2)c1", "tautomer_b": "C=C(O)Nc1cc(C)cc(Cc2ccccc2)c1", "delta_h_a_to_b_kj_per_mol": 99.9, "delta_g_a_to_b_kj_per_mol": 102.9, "b_at_equilibrium": "<1"}
{"tautomer_a": "CC(=O)Nc1cc(C)cc(Cc2ccccc2)c1", "tautomer_b": "CC(O)=Nc1cc(C)cc(Cc2ccccc2)c1", "delta_h_a_to_b_kj_per_mol": 40.0, "delta_g_a_to_b_kj_per_mol": 43.0, "b_at_equilibrium": "<1"}
{"tautomer_a": "O=[N+]([O-])C1CC(C(F)(F)F)CO1", "tautomer_b": "[O-][N+](O)=C1CC(C(F)(F)F)CO1", "delta_h_a_to_b_kj_per_mol": 66.8, "delta_g_a_to_b_kj_per_mol": 65.3, "b_at_equilibrium": "<1"}
{"tautomer_a": "O=[N+]([O-])C1CC(C(F)(F)F)CO1", "tautomer_b": "[O-][NH+](O)C1=CC(C(F)(F)F)CO1", "delta_h_a_to_b_kj_per_mol": 158.1, "delta_g_a_to_b_kj_per_mol": 155.3, "b_at_equilibrium": "<1"}
{"tautomer_a": "CC(=O)NCC#CCC(=O)O", "tautomer_b": "C=C(O)NCC#CCC(=O)O", "delta_h_a_to_b_kj_per_mol": 106.3, "delta_g_a_to_b_kj_per_mol": 106.0, "b_at_equilibrium": "<1"}
{"tautomer_a": "CC(=O)NCC#CCC(=O)O", "tautomer_b": "C=C(O)NCC#CC=C(O)O", "delta_h_a_to_b_kj_per_mol": 169.0, "delta_g_a_to_b_kj_per_mol": 173.4, "b_at_equilibrium": "<1"}
{"tautomer_a": "CC(=O)NCC#CCC(=O)O", "tautomer_b": "CC(=O)NCC#CC=C(O)O", "delta_h_a_to_b_kj_per_mol": 55.9, "delta_g_a_to_b_kj_per_mol": 57.5, "b_at_equilibrium": "<1"}
{"tautomer_a": "CC(=O)NCC#CCC(=O)O", "tautomer_b": "CC(O)=NCC#CC=C(O)O", "delta_h_a_to_b_kj_per_mol": 121.9, "delta_g_a_to_b_kj_per_mol": 121.2, "b_at_equilibrium": "<1"}